**Conformers (computed, isolated molecules, atoms numbered as in the SMILES, hydrogens last, ±0.004 eV)**

Cc1ccc(/C=N\O)cc1Cc1ccns1

| conformer | shape | ΔE (eV) |
| --- | --- | --- |
| 1 | C4-C5-C6-N7 178°; C6-N7-O8-H23 -180°; C9-C10-C11-C12 103°; C10-C11-C12-C13 -30° | 0.000 |
| 2 | C4-C5-C6-N7 -1°; C6-N7-O8-H23 -180°; C9-C10-C11-C12 -103°; C10-C11-C12-C13 27° | 0.008 |

Cc1ccc(/C=N\c2ccc(Cl)cc2)cc1

| conformer | shape | ΔE (eV) |
| --- | --- | --- |
| 1 | C4-C5-C6-N7 -157°; C6-N7-C8-C9 66° | 0.000 |
| 2 | C4-C5-C6-N7 -27°; C6-N7-C8-C9 -66° | 0.001 |
| 3 | C4-C5-C6-N7 -23°; C6-N7-C8-C9 118° | 0.002 |

Cc1ccc(C=O)c(/N=C/[C@@H]2[C@@H](F)CN[C@@H]3OCC[C@]32F)n1

| conformer | shape | ΔE (eV) |
| --- | --- | --- |
| 1 | C4-C5-C6-O7 -1°; C5-C8-N9-C10 -151°; N9-C10-C11-C12 -135°; C10 on C11 equatorial; F13 on C12 equatorial; O17 on C16 equatorial; C19 on C20 equatorial; F21 on C20 axial | 0.000 |
| 2 | C4-C5-C6-O7 5°; C5-C8-N9-C10 152°; N9-C10-C11-C12 -142°; C10 on C11 equatorial; F13 on C12 equatorial; O17 on C16 equatorial; C19 on C20 equatorial; F21 on C20 axial | 0.099 |
| 3 | C4-C5-C6-O7 165°; C5-C8-N9-C10 131°; N9-C10-C11-C12 -144°; C10 on C11 equatorial; F13 on C12 equatorial; O17 on C16 equatorial; C19 on C20 equatorial; F21 on C20 axial | 0.100 |
| 4 | C4-C5-C6-O7 -3°; C5-C8-N9-C10 -146°; N9-C10-C11-C12 -125°; C10 on C11 equatorial; F13 on C12 equatorial; O17 on C16 equatorial; C19 on C20 equatorial; F21 on C20 axial | 0.102 |
| 5 | C4-C5-C6-O7 2°; C5-C8-N9-C10 147°; N9-C10-C11-C12 9°; C10 on C11 equatorial; F13 on C12 equatorial; O17 on C16 equatorial; C19 on C20 equatorial; F21 on C20 axial | 0.143 |

Cc1ccc(C=O)c(/N=C/[C@@H]2[C@@H](F)CN[C@H]3OCC[C@@]23F)n1

| conformer | shape | ΔE (eV) |
| --- | --- | --- |
| 1 | C4-C5-C6-O7 -1°; C5-C8-N9-C10 -152°; N9-C10-C11-C12 -136°; C10 on C11 equatorial; F13 on C12 equatorial; O17 on C16 axial; C19 on C20 equatorial; F21 on C20 axial | 0.000 |
| 2 | C4-C5-C6-O7 -4°; C5-C8-N9-C10 -151°; N9-C10-C11-C12 4°; C10 on C11 axial; F13 on C12 axial; O17 on C16 equatorial; C19 on C20 axial; F21 on C20 equatorial | 0.062 |
| 3 | C4-C5-C6-O7 1°; C5-C8-N9-C10 151°; N9-C10-C11-C12 12°; C10 on C11 equatorial; F13 on C12 equatorial; O17 on C16 axial; C19 on C20 equatorial; F21 on C20 axial | 0.080 |
| 4 | C4-C5-C6-O7 3°; C5-C8-N9-C10 156°; N9-C10-C11-C12 2°; C10 on C11 axial; F13 on C12 axial; O17 on C16 equatorial; C19 on C20 axial; F21 on C20 equatorial | 0.096 |